Computed bonds broken and formed (isolated molecules, 298.15 K, bond dissociation enthalpies in kJ/mol, from a machine-learned potential, ±2 kJ/mol):

CC(CN)CCC=O + hydrogen fluoride (F) -> CC(CN)CCF + formaldehyde (C=O): ΔH 82.3 kJ/mol
  broken: C-C in CC(CN)CCC=O 352.3, F-H in hydrogen fluoride (F) 570.3
  formed: C-F in CC(CN)CCF 471.8, C-H in formaldehyde (C=O) 368.5

COCCN(C)C(=O)CC=O + hydrogen ([H][H]) -> acetaldehyde (CC=O) + COCCN(C)C=O: ΔH -33.0 kJ/mol
  broken: C-C in COCCN(C)C(=O)CC=O 325.9, H-H in hydrogen ([H][H]) 435.4
  formed: C-H in acetaldehyde (CC=O) 398.6, C-H in COCCN(C)C=O 395.7